# Calculated acidities of CS(=O)(=O)COCc1ccccc1 (isolated molecules, 298.15 K, machine-learned potential, ±0.02 eV)

ion formed: atom | deprotonation enthalpy (eV)
[CH2-]S(=O)(=O)COCc1ccccc1: C | 15.717
CS(=O)(=O)[CH-]OCc1ccccc1: C | 15.864